Isomers (computed, gas phase, 298.15 K)

**C9H13F (±1.9 kJ/mol)**

isomer: ΔH relative to the lowest isomer listed (kJ/mol)
FC[C@@H]1CCC=C1C1CC1: 0.0
C=CC[C@@H]1C[C@@H]1/C=C/CF: 77.3
F/C=C(\C1CCC1)C1CC1: 93.3

**C6H10O2 (±0.8 kJ/mol)**

O=C[C@@H]1CCC[C@@H]1O: 0.0
O=C[C@@H]1CCC[C@H]1O: 3.6

**C12H14N2O4 (±1.2 kJ/mol)**

CC(C)CC(=O)O/N=C/c1ccc([N+](=O)[O-])cc1: 0.0
CC(C)CC(=O)O/N=C\c1ccc([N+](=O)[O-])cc1: 12.3

**C6H12O2Si (±0.8 kJ/mol)**

CC(=O)CCO/C=C/[SiH3]: 0.0
CC(=O)CCO/C=C\[SiH3]: 6.9

**C15H23F3N2O2Si (±4 kJ/mol)**

C[Si](C)([C@@H]1CCc2cccc(NO)c2CC1)[C@@H](N)OC(F)(F)F: 0.0
C#C[C@@H]1N(CN)CCC[C@]1(C(=O)O)[Si@](C)(CC=C)CC(F)(F)F: 31.2

**C18H31NS (±1.3 kJ/mol)**

C#C[C@@H](S[C@@H]1CCC[C@H](CC)N[C@H]1C)C1CCCCC1: 0.0
C#C[C@@H](S[C@H]1CCC[C@@H](CC)N[C@H]1C)C1CCCCC1: 11.7
C#C[C@@H](S[C@@H]1CCC[C@H](CC)N[C@@H]1C)C1CCCCC1: 12.1
C#C[C@@H](S[C@@H]1CCC[C@@H](CC)N[C@@H]1C)C1CCCCC1: 25.9